# Conformers of COCCP(C)C (computed, gas phase, atoms numbered as in the SMILES, hydrogens last, ±0.4 kJ/mol)

conformer: shape | ΔE (kJ/mol)
1: C1-O2-C3-C4 -179°; O2-C3-C4-P5 62°; C3-C4-P5-C6 172° | 0.00
2: C1-O2-C3-C4 179°; O2-C3-C4-P5 -179°; C3-C4-P5-C6 -178° | 2.08
3: C1-O2-C3-C4 -180°; O2-C3-C4-P5 180°; C3-C4-P5-C6 51° | 6.53
4: C1-O2-C3-C4 -75°; O2-C3-C4-P5 -178°; C3-C4-P5-C6 175° | 6.64
5: C1-O2-C3-C4 76°; O2-C3-C4-P5 176°; C3-C4-P5-C6 -180° | 7.00